Reaction enthalpies from bond strengths (calculated, isolated molecules, 298.15 K, bond dissociation enthalpies in kcal/mol, machine-learned potential, ±0.5 kcal/mol)

CBc1ccc(F)cc1 + bromine, BrBr → CBBr + Fc1ccc(Br)cc1; broken B-C in CBc1ccc(F)cc1 120.4, Br-Br in bromine, BrBr 46.0; formed B-Br in CBBr 107.3, C-Br in Fc1ccc(Br)cc1 82.2; ΔH 166.4 - 189.5 = -23.1 kcal/mol

CBc1cccs1 + hydrogen chloride, Cl → ClCBc1cccs1 + hydrogen, [H][H]; broken C-H in CBc1cccs1 94.9, Cl-H in hydrogen chloride, Cl 103.0; formed C-Cl in ClCBc1cccs1 74.5, H-H in hydrogen, [H][H] 104.1; ΔH 197.9 - 178.6 = 19.3 kcal/mol